Conformers, computed (isolated molecules, atoms numbered as in the SMILES, hydrogens last, ±0.1 kcal/mol):

**C=C(/C=C/c1ccc([N+](=O)[O-])cc1)CO**

{"conformer": "1", "shape": "C1-C2-C3-C4 178°; C3-C4-C5-C6 -9°; C7-C8-N9-O10 180°; C1-C2-C14-O15 -117°; C2-C14-O15-H26 56°", "relative_energy_kcal_per_mol": 0.00}
{"conformer": "2", "shape": "C1-C2-C3-C4 178°; C3-C4-C5-C6 -7°; C7-C8-N9-O10 -179°; C1-C2-C14-O15 4°; C2-C14-O15-H26 67°", "relative_energy_kcal_per_mol": 0.59}
{"conformer": "3", "shape": "C1-C2-C3-C4 29°; C3-C4-C5-C6 9°; C7-C8-N9-O10 0°; C1-C2-C14-O15 118°; C2-C14-O15-H26 -61°", "relative_energy_kcal_per_mol": 2.41}
{"conformer": "4", "shape": "C1-C2-C3-C4 35°; C3-C4-C5-C6 -167°; C7-C8-N9-O10 180°; C1-C2-C14-O15 -3°; C2-C14-O15-H26 -67°", "relative_energy_kcal_per_mol": 3.12}

**C#C/C=C/S[C@@H](C=C)CCl**

{"conformer": "1", "shape": "C3-C4-S5-C6 -149°; C4-S5-C6-C7 -61°; S5-C6-C7-C8 114°; S5-C6-C9-Cl10 168°", "relative_energy_kcal_per_mol": 0.00}
{"conformer": "2", "shape": "C3-C4-S5-C6 153°; C4-S5-C6-C7 62°; S5-C6-C7-C8 -114°; S5-C6-C9-Cl10 174°", "relative_energy_kcal_per_mol": 0.22}
{"conformer": "3", "shape": "C3-C4-S5-C6 150°; C4-S5-C6-C7 172°; S5-C6-C7-C8 -114°; S5-C6-C9-Cl10 174°", "relative_energy_kcal_per_mol": 0.42}
{"conformer": "4", "shape": "C3-C4-S5-C6 -146°; C4-S5-C6-C7 -62°; S5-C6-C7-C8 115°; S5-C6-C9-Cl10 64°", "relative_energy_kcal_per_mol": 0.87}
{"conformer": "5", "shape": "C3-C4-S5-C6 -180°; C4-S5-C6-C7 59°; S5-C6-C7-C8 -120°; S5-C6-C9-Cl10 64°", "relative_energy_kcal_per_mol": 1.05}

**C#C/C=C\S[C@@H](C=C)CCl**

{"conformer": "1", "shape": "C3-C4-S5-C6 -166°; C4-S5-C6-C7 -59°; S5-C6-C7-C8 116°; S5-C6-C9-Cl10 167°", "relative_energy_kcal_per_mol": 0.00}
{"conformer": "2", "shape": "C3-C4-S5-C6 166°; C4-S5-C6-C7 169°; S5-C6-C7-C8 -118°; S5-C6-C9-Cl10 173°", "relative_energy_kcal_per_mol": 0.43}
{"conformer": "3", "shape": "C3-C4-S5-C6 169°; C4-S5-C6-C7 159°; S5-C6-C7-C8 114°; S5-C6-C9-Cl10 170°", "relative_energy_kcal_per_mol": 0.56}
{"conformer": "4", "shape": "C3-C4-S5-C6 -170°; C4-S5-C6-C7 -59°; S5-C6-C7-C8 118°; S5-C6-C9-Cl10 63°", "relative_energy_kcal_per_mol": 1.17}
{"conformer": "5", "shape": "C3-C4-S5-C6 -169°; C4-S5-C6-C7 -61°; S5-C6-C7-C8 -111°; S5-C6-C9-Cl10 172°", "relative_energy_kcal_per_mol": 1.40}

**O=C(O)CCC(O)(O)B(O)O**

{"conformer": "1", "shape": "O1-C2-O3-H12 1°; O1-C2-C4-C5 -3°; C2-C4-C5-C6 -81°; C4-C5-C6-O7 172°; C5-C6-O7-H17 -177°; hydrogen bond O8-H···O1 2.08 Å; hydrogen bond O10-H···O8 2.14 Å", "relative_energy_kcal_per_mol": 0.00}
{"conformer": "2", "shape": "O1-C2-O3-H12 2°; O1-C2-C4-C5 10°; C2-C4-C5-C6 -84°; C4-C5-C6-O7 176°; C5-C6-O7-H17 -79°; hydrogen bond O8-H···O1 1.89 Å; hydrogen bond O11-H···O7 2.10 Å", "relative_energy_kcal_per_mol": 0.67}
{"conformer": "3", "shape": "O1-C2-O3-H12 1°; O1-C2-C4-C5 0°; C2-C4-C5-C6 -82°; C4-C5-C6-O7 172°; C5-C6-O7-H17 -173°; hydrogen bond O8-H···O1 2.05 Å; hydrogen bond O10-H···O8 2.21 Å", "relative_energy_kcal_per_mol": 0.70}

**CS[C@@H]1CC[C@@H]2[C@H](CCN[C@@H]2C(C)=O)[C@@H]1C**

{"conformer": "1", "shape": "C1-S2-C3-C4 -177°; N10-C11-C12-C13 145°", "relative_energy_kcal_per_mol": 0.00}
{"conformer": "2", "shape": "C1-S2-C3-C4 -73°; N10-C11-C12-C13 146°", "relative_energy_kcal_per_mol": 0.22}
{"conformer": "3", "shape": "C1-S2-C3-C4 -175°; N10-C11-C12-C13 149°", "relative_energy_kcal_per_mol": 0.40}
{"conformer": "4", "shape": "C1-S2-C3-C4 -175°; N10-C11-C12-C13 -32°", "relative_energy_kcal_per_mol": 0.93}
{"conformer": "5", "shape": "C1-S2-C3-C4 -75°; N10-C11-C12-C13 -20°", "relative_energy_kcal_per_mol": 1.23}

**CS[C@@H]1CC[C@@H]2[C@H](CCN[C@@H]2C(C)=O)[C@H]1C**

{"conformer": "1", "shape": "C1-S2-C3-C4 74°; N10-C11-C12-C13 85°; S2 on C3 equatorial; C11 on C6 equatorial; C8 on C7 equatorial; C16 on C15 equatorial; C5 on C6 equatorial; C15 on C7 equatorial; C12 on C11 axial", "relative_energy_kcal_per_mol": 0.00}
{"conformer": "2", "shape": "C1-S2-C3-C4 -67°; N10-C11-C12-C13 85°; S2 on C3 equatorial; C11 on C6 equatorial; C8 on C7 equatorial; C16 on C15 equatorial; C5 on C6 equatorial; C15 on C7 equatorial; C12 on C11 axial", "relative_energy_kcal_per_mol": 0.12}
{"conformer": "3", "shape": "C1-S2-C3-C4 75°; N10-C11-C12-C13 119°; S2 on C3 equatorial; C11 on C6 equatorial; C8 on C7 equatorial; C16 on C15 equatorial; C5 on C6 equatorial; C15 on C7 equatorial; C12 on C11 axial", "relative_energy_kcal_per_mol": 0.31}
{"conformer": "4", "shape": "C1-S2-C3-C4 -62°; N10-C11-C12-C13 121°; S2 on C3 equatorial; C11 on C6 equatorial; C8 on C7 equatorial; C16 on C15 equatorial; C5 on C6 equatorial; C15 on C7 equatorial; C12 on C11 axial", "relative_energy_kcal_per_mol": 0.45}
{"conformer": "5", "shape": "C1-S2-C3-C4 -58°; N10-C11-C12-C13 51°", "relative_energy_kcal_per_mol": 3.66}